# Bond dissociation enthalpies (calculated, gas phase, 298.15 K, machine-learned potential, ±1.8 kJ/mol)

## Cc1ccc(N)s1

bond: radicals formed | bond dissociation enthalpy (kJ/mol)
C-H: Cc1c[c]c(N)s1 + [H] | 484
C-H: Cc1[c]cc(N)s1 + [H] | 480
C-C: [CH3] + Nc1cc[c]s1 | 452
C-N: Cc1cc[c]s1 + [NH2] | 437
C-H: [CH2]c1ccc(N)s1 + [H] | 356
N-H: Cc1ccc([NH])s1 + [H] | 332

## Cc1ccc(O)s1

C-H: Cc1c[c]c(O)s1 + [H] | 486
C-H: Cc1[c]cc(O)s1 + [H] | 481
C-O: Cc1cc[c]s1 + [OH] | 461
C-C: [CH3] + Oc1cc[c]s1 | 453
C-H: [CH2]c1ccc(O)s1 + [H] | 360
O-H: Cc1ccc([O])s1 + [H] | 288